## Computed conformers of O=[N+]([O-])C/C=C\S (gas phase, atoms numbered as in the SMILES, hydrogens last, ±0.1 kcal/mol)

conformer,shape,ΔE (kcal/mol)
1,O1-N2-C4-C5 88°; N2-C4-C5-C6 87°; C5-C6-S7-H12 -22°,0.00
2,O1-N2-C4-C5 -48°; N2-C4-C5-C6 -135°; C5-C6-S7-H12 159°,0.97